# Isomers (computed, gas phase, 298.15 K, ±0.3 kcal/mol)

## C11H12N4S

{"isomer": "C(=N/c1scc2c1CCCC2)/c1nc[nH]n1", "delta_h_relative_to_the_lowest_isomer_listed_kcal_per_mol": 6.1}
{"isomer": "C(=N\\c1scc2c1CCCC2)/c1nc[nH]n1", "delta_h_relative_to_the_lowest_isomer_listed_kcal_per_mol": 0.0}

## C8H4S

{"isomer": "C#Cc1ccc(C#C)s1", "delta_h_relative_to_the_lowest_isomer_listed_kcal_per_mol": 0.2}
{"isomer": "C#Cc1cscc1C#C", "delta_h_relative_to_the_lowest_isomer_listed_kcal_per_mol": 0.0}